Computed positions (Å), a molecule relaxed and distorted. Atoms in the order of the SMILES, hydrogens last

# CC(=O)C/C=C\OCOc1ccccc1

Relaxed:
atom	x (Å)	y (Å)	z (Å)
C1	0.791	-2.064	-0.072
C2	2.086	-1.848	0.663
O3	2.896	-2.734	0.823
C4	2.327	-0.454	1.224
C5	1.457	-0.224	2.424
C6	0.552	0.744	2.527
O7	0.402	1.702	1.555
C8	-0.922	2.113	1.365
O9	-1.719	1.111	0.801
C10	-1.468	0.758	-0.502
C11	-0.444	1.291	-1.277
C12	-0.289	0.850	-2.591
C13	-1.130	-0.116	-3.124
C14	-2.147	-0.645	-2.332
C15	-2.319	-0.212	-1.027
H16	0.780	-1.462	-0.983
H17	-0.046	-1.725	0.537
H18	0.677	-3.114	-0.321
H19	2.096	0.291	0.463
H20	3.380	-0.387	1.490
H21	1.562	-0.895	3.266
H22	-0.087	0.862	3.395
H23	-1.399	2.348	2.317
H24	-0.878	2.991	0.722
H25	0.244	2.018	-0.874
H26	0.507	1.266	-3.193
H27	-0.997	-0.454	-4.141
H28	-2.812	-1.397	-2.734
H29	-3.100	-0.611	-0.398

272.3 kcal/mol higher:
atom	x (Å)	y (Å)	z (Å)
C1	0.805	-2.195	-0.198
C2	2.136	-2.004	0.516
O3	2.916	-2.600	0.795
C4	2.212	-0.709	1.157
C5	1.514	-0.218	2.492
C6	0.554	0.746	2.618
O7	0.519	1.751	1.530
C8	-1.054	2.018	1.533
O9	-1.682	1.138	0.849
C10	-1.524	0.749	-0.473
C11	-0.453	1.393	-1.255
C12	-0.303	0.986	-2.463
C13	-1.112	-0.071	-3.017
C14	-2.164	-0.520	-2.391
C15	-2.473	-0.290	-1.089
H16	0.811	-1.508	-0.964
H17	0.024	-1.640	0.389
H18	0.549	-3.035	-0.284
H19	2.084	0.263	0.501
H20	3.218	-0.203	1.505
H21	1.468	-0.885	3.266
H22	-0.076	0.804	3.310
H23	-1.434	2.350	2.270
H24	-0.830	2.819	0.814
H25	0.144	2.014	-0.799
H26	0.557	1.164	-3.225
H27	-0.921	-0.532	-4.050
H28	-2.932	-1.305	-2.740
H29	-3.068	-0.694	-0.572